**Tautomers (computed, gas phase, 298.15 K, ±3 kJ/mol)**

| tautomer A | tautomer B | ΔH (A to B) (kJ/mol) | ΔG (A to B) (kJ/mol) | B at equilibrium (%) |
| --- | --- | --- | --- | --- |
| CC(=O)c1ccc2c(-c3ccccc3)c[nH]c2c1 | C=C(O)C1C=CC2=C(c3ccccc3)C=NC2=C1 | 192 | 193 | <1 |
| CC(=O)c1ccc2c(-c3ccccc3)c[nH]c2c1 | C=C(O)c1ccc2c(-c3ccccc3)c[nH]c2c1 | 55 | 56 | <1 |
| CC(=O)c1ccc2c(-c3ccccc3)c[nH]c2c1 | CC(=O)C1C=CC2=C(c3ccccc3)C=NC2=C1 | 142 | 140 | <1 |
| CC(=O)c1ccc2c(-c3ccccc3)c[nH]c2c1 | C=C(O)c1ccc2c(c1)N=CC2c1ccccc1 | 109 | 111 | <1 |
| CC(=O)c1ccc2c(Br)c[nH]c2c1 | C=C(O)C1C=CC2=C(Br)C=NC2=C1 | 189 | 190 | <1 |
| CC(=O)c1ccc2c(Br)c[nH]c2c1 | CC(O)=c1ccc2c(c1)N=CC=2Br | 122 | 120 | <1 |
| CC(=O)c1ccc2c(Br)c[nH]c2c1 | CC(=O)C1C=CC2=C(Br)C=NC2=C1 | 140 | 139 | <1 |
| CC(=O)c1ccc2c(Br)c[nH]c2c1 | C=C(O)c1ccc2c(Br)c[nH]c2c1 | 54 | 55 | <1 |
| CC(=O)c1ccc2c(C#N)c[nH]c2c1 | CC(=O)c1ccc2c(c1)N=CC2C#N | 75 | 74 | <1 |
| CC(=O)c1ccc2c(C#N)c[nH]c2c1 | C=C(O)c1ccc2c(c1)N=CC2C#N | 125 | 125 | <1 |
| CC(=O)c1ccc2c(C#N)c[nH]c2c1 | CC(O)=c1ccc2c(c1)N=CC=2C#N | 124 | 122 | <1 |
| CC(=O)c1ccc2c(C#N)c[nH]c2c1 | CC(=O)C1C=CC2=C(C#N)C=NC2=C1 | 149 | 147 | <1 |
| CC(=O)c1ccc2c(C(C)=O)c[nH]c2c1 | C=C(O)C1C=CC2=C(C(C)=O)C=NC2=C1 | 203 | 205 | <1 |
| CC(=O)c1ccc2c(C(C)=O)c[nH]c2c1 | C=C(O)c1ccc2c(c1)N=CC2C(C)=O | 119 | 120 | <1 |
| CC(=O)c1ccc2c(C(C)=O)c[nH]c2c1 | C=C(O)c1c[nH]c2cc(C(C)=O)ccc12 | 57 | 60 | <1 |
| CC(=O)c1ccc2c(C(C)=O)c[nH]c2c1 | CC(=O)c1ccc2c(c1)N=CC2=C(C)O | 68 | 68 | <1 |